**Computed geometry (isolated molecules, Å, at the energy minimum)**

C=C(C)CSSCC(=O)O, C6H10O2S2:

20
C6H10O2S2
C -1.183 -1.878 -0.145
C -1.717 -0.743 0.313
C -2.804 -0.706 1.343
C -1.204 0.573 -0.174
S -0.193 1.444 1.084
S 1.395 0.213 1.367
C 2.636 0.899 0.255
C 2.430 0.604 -1.211
O 1.589 -0.100 -1.700
O 3.359 1.250 -1.943
H -0.386 -1.862 -0.875
H -1.529 -2.839 0.210
H -2.483 -0.142 2.220
H -3.082 -1.709 1.658
H -3.692 -0.209 0.947
H -0.613 0.467 -1.078
H -2.020 1.279 -0.352
H 2.712 1.976 0.391
H 3.593 0.467 0.553
H 3.192 1.016 -2.865

Rotational constants (GHz): 1.656, 0.599, 0.525

COCNC(=O)NCOC, C5H12N2O3:

22
C5H12N2O3
C -2.539 -0.728 2.031
O -1.124 -0.768 1.959
C -0.549 0.510 1.835
N -0.880 1.160 0.596
C -0.319 0.811 -0.620
O -0.292 1.585 -1.560
N 0.169 -0.465 -0.661
C 0.823 -0.985 -1.830
O 2.221 -1.045 -1.711
C 2.816 0.239 -1.710
H -2.878 -1.752 2.145
H -2.968 -0.297 1.126
H -2.861 -0.141 2.896
H -0.886 1.163 2.644
H 0.523 0.340 1.925
H -1.187 2.116 0.622
H -0.044 -1.082 0.104
H 0.532 -0.355 -2.672
H 0.500 -2.010 -1.992
H 3.891 0.088 -1.683
H 2.511 0.819 -0.836
H 2.542 0.797 -2.608

Rotational constants (GHz): 2.355, 0.709, 0.639

C=C/C=C(\CF)C(=O)N(C)C, C8H12FNO:

23
C8H12FNO
C 0.215 -2.237 2.954
C -0.069 -0.999 2.531
C 0.271 -0.544 1.194
C 0.054 0.677 0.674
C -0.556 1.824 1.406
F -1.810 2.096 0.852
C 0.574 1.027 -0.688
O 1.302 2.005 -0.805
N 0.266 0.211 -1.730
C -0.860 -0.702 -1.756
C 0.857 0.501 -3.022
H -0.052 -2.568 3.946
H 0.724 -2.942 2.311
H -0.579 -0.317 3.198
H 0.756 -1.281 0.562
H -0.704 1.621 2.462
H 0.058 2.713 1.275
H -1.545 -0.409 -2.554
H -1.396 -0.673 -0.815
H -0.527 -1.723 -1.948
H 0.171 1.081 -3.643
H 1.082 -0.435 -3.530
H 1.766 1.074 -2.875

Rotational constants (GHz): 1.352, 0.740, 0.594